Conformers, computed (gas phase, atoms numbered as in the SMILES, hydrogens last, ±0.1 kcal/mol):

O=C=C(CC(=O)O)[C@@H]1CO1

{"conformer": "1", "shape": "C2-C3-C4-C5 -115°; C3-C4-C5-O6 2°; C4-C5-O7-H13 179°; C2-C3-C8-C9 -34°", "delta_e_kcal_per_mol": 0.00}
{"conformer": "2", "shape": "C2-C3-C4-C5 -109°; C3-C4-C5-O6 8°; C4-C5-O7-H13 -179°; C2-C3-C8-C9 76°", "delta_e_kcal_per_mol": 1.10}
{"conformer": "3", "shape": "C2-C3-C4-C5 -100°; C3-C4-C5-O6 119°; C4-C5-O7-H13 179°; C2-C3-C8-C9 -33°", "delta_e_kcal_per_mol": 1.14}
{"conformer": "4", "shape": "C2-C3-C4-C5 110°; C3-C4-C5-O6 115°; C4-C5-O7-H13 178°; C2-C3-C8-C9 -27°", "delta_e_kcal_per_mol": 1.40}
{"conformer": "5", "shape": "C2-C3-C4-C5 110°; C3-C4-C5-O6 -19°; C4-C5-O7-H13 178°; C2-C3-C8-C9 -107°", "delta_e_kcal_per_mol": 1.57}

C1CN[C@@]23CCC[C@H]2CNCC[C@H]3C1

{"conformer": "1", "shape": "C5 on C4 axial; C8 on C4 equatorial; C12 on C13 axial", "delta_e_kcal_per_mol": 0.00}
{"conformer": "2", "shape": "C5 on C4 axial; C8 on C4 equatorial; C12 on C13 axial", "delta_e_kcal_per_mol": 1.38}
{"conformer": "3", "shape": "C5 on C4 axial; C8 on C4 equatorial; C12 on C13 axial", "delta_e_kcal_per_mol": 2.57}
{"conformer": "4", "shape": "differs in other angles", "delta_e_kcal_per_mol": 4.97}

NC[C@@H](CCF)C1CCC1

{"conformer": "1", "shape": "H11-N1-C2-C3 163°; N1-C2-C3-C4 56°; C2-C3-C4-C5 58°; C3-C4-C5-F6 -74°; C2-C3-C7-C8 66°", "delta_e_kcal_per_mol": 0.00}
{"conformer": "2", "shape": "H11-N1-C2-C3 169°; N1-C2-C3-C4 -65°; C2-C3-C4-C5 -176°; C3-C4-C5-F6 56°; C2-C3-C7-C8 55°", "delta_e_kcal_per_mol": 0.37}
{"conformer": "3", "shape": "H11-N1-C2-C3 -68°; N1-C2-C3-C4 -55°; C2-C3-C4-C5 -54°; C3-C4-C5-F6 -172°; C2-C3-C7-C8 62°", "delta_e_kcal_per_mol": 0.49}
{"conformer": "4", "shape": "H11-N1-C2-C3 -176°; N1-C2-C3-C4 63°; C2-C3-C4-C5 -168°; C3-C4-C5-F6 58°; C2-C3-C7-C8 165°", "delta_e_kcal_per_mol": 0.57}
{"conformer": "5", "shape": "H11-N1-C2-C3 69°; N1-C2-C3-C4 74°; C2-C3-C4-C5 -62°; C3-C4-C5-F6 -169°; C2-C3-C7-C8 66°", "delta_e_kcal_per_mol": 0.60}

C=C(C)/C=C/C=C/C=C\c1ccc(C#N)cc1

{"conformer": "1", "shape": "C1-C2-C4-C5 179°; C4-C5-C6-C7 180°; C6-C7-C8-C9 -178°; C8-C9-C10-C11 41°", "delta_e_kcal_per_mol": 0.00}
{"conformer": "2", "shape": "C1-C2-C4-C5 -180°; C4-C5-C6-C7 21°; C6-C7-C8-C9 -175°; C8-C9-C10-C11 39°", "delta_e_kcal_per_mol": 3.12}
{"conformer": "3", "shape": "C1-C2-C4-C5 30°; C4-C5-C6-C7 179°; C6-C7-C8-C9 175°; C8-C9-C10-C11 144°", "delta_e_kcal_per_mol": 3.18}
{"conformer": "4", "shape": "C1-C2-C4-C5 -33°; C4-C5-C6-C7 180°; C6-C7-C8-C9 -177°; C8-C9-C10-C11 39°", "delta_e_kcal_per_mol": 3.19}
{"conformer": "5", "shape": "C1-C2-C4-C5 179°; C4-C5-C6-C7 178°; C6-C7-C8-C9 36°; C8-C9-C10-C11 42°", "delta_e_kcal_per_mol": 3.85}

CC[C@@]1(C(F)F)CCN(CNc2ccc3c(O)nn(C)c3c2)C1

{"conformer": "1", "shape": "C1-C2-C3-C4 176°; C2-C3-C4-F5 -66°; C8-N9-C10-N11 -179°; N9-C10-N11-C12 -56°; C10-N11-C12-C13 169°", "delta_e_kcal_per_mol": 0.00}
{"conformer": "2", "shape": "C1-C2-C3-C4 174°; C2-C3-C4-F5 -67°; C8-N9-C10-N11 64°; N9-C10-N11-C12 59°; C10-N11-C12-C13 -172°", "delta_e_kcal_per_mol": 0.30}
{"conformer": "3", "shape": "C1-C2-C3-C4 -62°; C2-C3-C4-F5 -63°; C8-N9-C10-N11 -180°; N9-C10-N11-C12 -59°; C10-N11-C12-C13 169°", "delta_e_kcal_per_mol": 0.75}
{"conformer": "4", "shape": "C1-C2-C3-C4 67°; C2-C3-C4-F5 53°; C8-N9-C10-N11 -65°; N9-C10-N11-C12 -62°; C10-N11-C12-C13 173°", "delta_e_kcal_per_mol": 1.12}
{"conformer": "5", "shape": "C1-C2-C3-C4 -176°; C2-C3-C4-F5 62°; C8-N9-C10-N11 61°; N9-C10-N11-C12 83°; C10-N11-C12-C13 -162°", "delta_e_kcal_per_mol": 1.49}

O=C(N[C@@H]1CNCN1)C1CCCCCCC1

{"conformer": "1", "shape": "O1-C2-N3-C4 6°; C2-N3-C4-C5 -75°; O1-C2-C9-C10 72°", "delta_e_kcal_per_mol": 0.00}
{"conformer": "2", "shape": "O1-C2-N3-C4 8°; C2-N3-C4-C5 -77°; O1-C2-C9-C10 -87°", "delta_e_kcal_per_mol": 0.93}
{"conformer": "3", "shape": "O1-C2-N3-C4 7°; C2-N3-C4-C5 -68°; O1-C2-C9-C10 47°", "delta_e_kcal_per_mol": 1.94}
{"conformer": "4", "shape": "O1-C2-N3-C4 -7°; C2-N3-C4-C5 56°; O1-C2-C9-C10 -36°", "delta_e_kcal_per_mol": 3.06}
{"conformer": "5", "shape": "O1-C2-N3-C4 -4°; C2-N3-C4-C5 54°; O1-C2-C9-C10 84°", "delta_e_kcal_per_mol": 3.69}